## Computed reaction energies (isolated molecules, 298.15 K, from a machine-learned potential, ±0.6 kcal/mol)

reaction: ΔH (kcal/mol) | ΔG (kcal/mol)
CCC1C2C=CC21 + water, O = CCC1C2CC(O)C12: -23.8 | -12.6
CCC1C2C=CC21 + hydrogen, [H][H] = CCCC1C=CC1: -44.7 | -36.9
CCC1C2C=CC21 + hydrogen chloride, Cl = CCC1C2CC(Cl)C12: -29.3 | -18.6
CCC1C2C=CC21 + chlorine, ClCl = CCC1(Cl)C2C=CC21 + hydrogen chloride, Cl: -30.0 | -29.2
CCC1C2C=CC21 + hydrogen, [H][H] = CCC1CC=CC1: -69.3 | -60.6
CCC1C2C=CC21 + methane, C = ethane, CC + CC1C2C=CC12: 2.7 | 1.9
CCC1C2C=CC21 + chlorine, ClCl = CC(Cl)C1C2C=CC21 + hydrogen chloride, Cl: -31.2 | -30.6
CCC1C2C=CC21 + bromine, BrBr = CCC1C2C(Br)C(Br)C12: -43.3 | -31.9
COC(=O)C1C2C=CC21 + hydrogen, [H][H] = COC(=O)C1C2CCC21: -43.0 | -34.1
COC(=O)C1C2C=CC21 + chlorine, ClCl = COC(=O)C1(Cl)C2C=CC21 + hydrogen chloride, Cl: -24.7 | -24.0
COC(=O)C1C2C=CC21 + methane, C = CC1C2C=CC12 + methyl formate, COC=O: 8.5 | 6.7
COC(=O)C1C2C=CC21 + water, O = COC(=O)C1C2CC(O)C21: -25.6 | -14.3
COC(=O)C1C2C=CC21 + hydrogen, [H][H] = COC(=O)C1CC=CC1: -69.8 | -61.4
COC(=O)C1C2C=CC21 + chlorine, ClCl = COC(=O)C1C2C=CC21Cl + hydrogen chloride, Cl: -26.1 | -25.4
COC(=O)C1C2C=CC21 + hydrogen, [H][H] = COC(=O)CC1C=CC1: -45.9 | -38.0
COC(=O)C1C2C=CC21 + bromine, BrBr = COC(=O)C1C2C(Br)C(Br)C12: -43.8 | -32.2